Conformers of O=C(O)Cc1cc(-c2ccco2)n[nH]1 (calculated, gas phase, atoms numbered as in the SMILES, hydrogens last, machine-learned potential, ±0.4 kJ/mol)

conformer	shape	ΔE (kJ/mol)
1	O1-C2-O3-H15 1°; O1-C2-C4-C5 25°; C2-C4-C5-C6 155°; C6-C7-C8-C9 -180°; hydrogen bond N14-H···O1 2.16 Å	0.00
2	O1-C2-O3-H15 -1°; O1-C2-C4-C5 118°; C2-C4-C5-C6 -128°; C6-C7-C8-C9 -179°	6.44
3	O1-C2-O3-H15 1°; O1-C2-C4-C5 23°; C2-C4-C5-C6 160°; C6-C7-C8-C9 0°; hydrogen bond N14-H···O1 2.13 Å	6.99